Geometry, calculated (gas phase, Å, at the energy minimum)

49
C16H29NO2S
C 1.9618 1.9536 1.2660
H -3.4915 -1.4711 -0.9788
H 0.3437 -2.0294 -0.9118
H -2.7065 -1.1417 -3.0196
H 2.8474 1.1901 3.0319
H -4.3592 -0.0056 -0.5742
C -0.6126 -1.5820 -1.1933
H 4.5571 1.0003 -0.8566
H 0.5723 0.5599 -1.2317
H -1.8213 -0.0399 -4.0520
C 3.9741 -0.1912 0.8535
C 2.7243 -0.4660 1.6811
S 0.3712 1.9222 0.4398
H -1.3709 -2.3578 -1.0832
C -1.8865 -0.4199 -3.0318
H -2.2566 -2.7691 0.8704
C -0.5913 -1.1298 -2.6528
H 2.9257 0.3639 -0.9360
C -3.4727 -0.5937 -0.3267
H 3.9548 2.5670 0.9026
C 3.6654 0.8014 -0.2610
H -1.4200 1.4997 -2.1766
H -4.4214 -1.6522 1.2984
C -2.1832 0.7245 -2.0666
C -2.2764 -1.8532 1.4670
H 2.8927 2.8249 -0.4696
H 1.9799 -0.9429 1.0441
H 4.7583 0.2229 1.4956
C 2.1493 0.8180 2.2766
H -0.1244 -1.6176 1.4142
N 0.2520 0.4499 -0.2790
O 0.4285 2.9161 -0.5929
H 0.2560 -0.4614 -2.8421
H 1.2079 0.6250 2.7921
H 4.3620 -1.1222 0.4381
C -3.5259 -1.0541 1.1235
C -2.2368 0.2667 -0.6062
H -2.3196 1.1509 0.0294
H -2.2962 -2.1654 2.5121
H -0.4270 -1.9969 -3.2941
H -1.0176 -0.1891 1.9256
H -3.1350 1.1943 -2.3225
H -3.5868 -0.1806 1.7787
C 3.1498 2.1157 0.3155
C -0.9323 -0.4561 -0.1976
C -1.0203 -1.0224 1.2236
O -0.6222 2.0133 1.4679
H 2.9487 -1.1592 2.4932
H 1.8318 2.8905 1.8157
SMILES: O=S(=O)(N[C@]12CCCC[C@H]1CCCC2)C1CCCCC1

54
C18H31NO3S
S -0.8121 -1.5145 -0.5165
H -1.4883 3.6464 -0.0248
H 2.2553 -2.2558 -4.1455
H -2.7787 1.9783 -1.0645
H -3.2859 -1.5147 1.7967
C -0.9000 2.8066 -0.4031
N -1.0966 -0.3740 0.6205
H -2.2638 1.4627 3.9320
H -3.6485 -0.4226 -0.4306
C -2.3509 0.7923 3.0739
C -2.0976 0.7188 0.5318
H 0.1245 1.3523 2.4897
H -1.4125 1.0018 -1.4954
H 0.5625 -0.0135 -1.6227
C -1.8199 1.6146 -0.6929
O -1.8115 -1.4487 -1.5407
C 2.2730 -1.7807 -3.1622
C 0.1636 2.4477 0.6247
H -1.6517 -0.0285 3.2735
C 0.7418 -1.0346 -1.2723
H 0.8656 3.2718 0.7548
H -4.0144 -0.3350 3.8601
H -4.2017 1.0340 0.3900
H 1.4056 -0.7252 0.7262
H -0.4418 3.1474 -1.3324
C 1.8595 -1.0186 -0.2206
O -0.5813 -2.7327 0.2017
C -0.4888 2.0888 1.9658
H 4.4410 -2.4070 -0.1017
H 2.2438 -2.0270 -0.0849
H 0.1300 -1.7730 -3.1911
H -0.5292 2.9695 2.6108
C -3.5318 0.1725 0.4736
H 2.5117 -0.7224 -3.3013
H -1.0559 -0.8208 1.5250
C 4.2684 -0.4665 -1.1667
H -4.9400 -0.9797 1.6177
H -4.4741 1.0688 2.9113
C 4.9737 -1.7406 -0.7644
H 2.5728 0.8201 -1.0945
C -1.9172 1.5471 1.8175
H 6.0465 -1.7311 -0.6501
H -2.6014 2.3948 1.6983
C 4.3854 -1.6137 -2.1293
C 2.9848 -0.0052 -0.5059
C 0.9342 -1.9567 -2.4789
H 4.9333 0.3598 -1.3869
C -3.9142 -0.6229 1.7148
O 3.2708 -2.4058 -2.3664
H 0.8577 -2.9978 -2.1593
H 5.0535 -1.4986 -2.9769
H 0.7390 1.5969 0.2588
H 3.2776 0.4385 0.4484
C -3.7657 0.2366 2.9651
SMILES: O=S(=O)(N[C@]12CCCC[C@@H]1CCCC2)[C@@H]1CCO[C@@H]2C[C@@H]2CC1